# Calculated geometry and vibrations of CSC[C@H](C)C1CC1, C7H14S (isolated molecules, Å, at the energy minimum)

22
C7H14S
H -1.7551 1.7744 1.0941
H -0.2550 -4.1355 -0.2581
C -0.1333 -3.0907 0.0171
C -0.0736 0.1972 -0.4139
C 0.2969 1.4527 0.3374
H 0.0218 0.5282 2.3312
H -0.7274 3.2769 1.1058
H -1.1160 -2.6288 0.0789
H 1.0552 2.0594 -0.1442
C -0.7612 2.1986 1.0950
S 0.8864 -2.3306 -1.2569
H -1.5011 1.1979 -1.6892
H 0.1076 1.0330 -2.3949
H -0.9575 -0.3694 -2.3117
H 1.0718 2.0149 2.3495
C 0.3112 1.4456 1.8381
H 1.9134 -0.2326 -1.1295
H 0.3626 -3.0368 0.9850
C 1.1525 -0.7092 -0.5074
C -0.6456 0.5302 -1.7845
H -0.8403 -0.3181 0.1751
H 1.5866 -0.8574 0.4832

Vibrational wavenumbers, cm⁻¹: 31, 73, 107, 152, 179, 208, 237, 266, 307, 369, 447, 467, 721, 766, 777, 814, 833, 847, 909, 947, 968, 973, 982, 1008, 1049, 1074, 1101, 1138, 1143, 1195, 1202, 1225, 1248, 1276, 1323, 1357, 1364, 1410, 1427, 1461, 1473, 1477, 1493, 1501, 1508, 1519, 3013, 3030, 3033, 3041, 3088, 3104, 3125, 3127, 3138, 3139, 3143, 3144, 3225, 3238
Zero-point energy: 514 kJ/mol
Entropy at 298.15 K (vibrations below 60 cm^-1 counted as 60): 413.9 J/(mol K)
Rotational constants (GHz): 3.084, 0.881, 0.797